Isomers (computed, gas phase, 298.15 K):

**C7H11NO3 (±0.2 kcal/mol)**

| isomer | enthalpy above the lowest of these (kcal/mol) |
| --- | --- |
| C=C[C@@H](O)OC/C=C\C(N)=O | 0.1 |
| C=C[C@@H](O)OC/C=C/C(N)=O | 0.0 |

**C10H14O4Si (±0.7 kcal/mol)**

| isomer | enthalpy above the lowest of these (kcal/mol) |
| --- | --- |
| COC(=O)[SiH2]OCc1ccc(OC)cc1 | 43.3 |
| COc1ccc(CO[SiH2]OC(C)=O)cc1 | 0.0 |

**C13H23NO (±0.2 kcal/mol)**

| isomer | enthalpy above the lowest of these (kcal/mol) |
| --- | --- |
| C1CC[C@@H]2C[C@@H]3CCCO[C@@H]3C[C@@H]2NC1 | 8.8 |
| C1CC[C@@H]2C[C@@H]3CCCO[C@@H]3C[C@H]2NC1 | 2.3 |
| C1CC[C@@H]2C[C@H]3CCCO[C@@H]3C[C@@H]2NC1 | 1.8 |
| C1CC[C@@H]2C[C@@H]3CCCO[C@H]3C[C@H]2NC1 | 0.0 |

**C4H9NO2S (±0.18 kcal/mol)**

| isomer | enthalpy above the lowest of these (kcal/mol) |
| --- | --- |
| C[N@@]1C[C@H]1S(C)(=O)=O | 1.6 |
| C[N@@]1C[C@@H]1S(C)(=O)=O | 0.0 |